Calculated deprotonation enthalpies (gas phase, 298.15 K, ±2 kJ/mol)

**CCc1cccc(C(=O)CC(C)C)c1**

ion formed: atom, deprotonation enthalpy (kJ/mol)
- CCc1cccc(C(=O)[CH-]C(C)C)c1: C, 1505

**CCc1cccc(C(=O)CC(F)(F)F)c1**

- CCc1cccc(C(=O)[CH-]C(F)(F)F)c1: C, 1443